# Isomers (computed, isolated molecules, 298.15 K)

## C13H11FO (±0.2 kcal/mol)

| isomer | relative enthalpy (kcal/mol) |
| --- | --- |
| C/C(=C\c1ccco1)c1ccc(F)cc1 | 0.0 |
| C/C(=C/c1ccco1)c1ccc(F)cc1 | 0.2 |

## C11H16OS (±0.6 kcal/mol)

| isomer | relative enthalpy (kcal/mol) |
| --- | --- |
| CSc1cccc(OCC(C)C)c1 | 0.0 |
| CC(C)(C)C/C(O)=C/c1cccs1 | 0.3 |
| C=C[C@H](CC(C)=O)S/C=C\C1CC1 | 41.3 |
| C[S@](=O)/C=C/C=C/C=C/C1CCC1 | 61.0 |
| C=C[C@H](C#CC)C[C@H](C=C)[S@](C)=O | 74.5 |

## C11H13NO (±0.2 kcal/mol)

| isomer | relative enthalpy (kcal/mol) |
| --- | --- |
| Cc1ccc(/C=C/C(=O)CN)cc1 | 0.0 |
| Cc1ccc(/C=C\C(=O)CN)cc1 | 4.4 |

## C15H22N6O2 (±0.3 kcal/mol)

| isomer | relative enthalpy (kcal/mol) |
| --- | --- |
| CN(c1nncc2c1CCNC2)[C@]12CC[C@H]1CNCN2C(=O)O | 0.0 |
| CN(c1nncc2c1CCNC2)[C@]12CC[C@@H]1CNCN2C(=O)O | 19.2 |